Calculated conformers of CO[C@]1(O[C@H]2O[C@@]2(N)C(N)=O)C[C@H](N(C)CNN)SCN1 (isolated molecules, atoms numbered as in the SMILES, hydrogens last, from a machine-learned potential, ±0.1 kcal/mol)

conformer: shape | relative energy (kcal/mol)
1: C1-O2-C3-O4 -55°; O2-C3-O4-C5 -61°; C3-O4-C5-O6 157°; O6-C7-N8-H26 160°; O6-C7-C9-N10 3°; O2 on C3 equatorial; O4 on C3 axial; N14 on C13 equatorial; hydrogen bond N17-H···O11 2.08 Å | 0.00
2: C1-O2-C3-O4 -54°; O2-C3-O4-C5 93°; C3-O4-C5-O6 120°; O6-C7-N8-H26 -77°; O6-C7-C9-N10 7°; O2 on C3 equatorial; O4 on C3 axial; N14 on C13 equatorial | 5.66
3: C1-O2-C3-O4 66°; O2-C3-O4-C5 66°; C3-O4-C5-O6 98°; O6-C7-N8-H26 -74°; O6-C7-C9-N10 3° | 5.97
4: C1-O2-C3-O4 -62°; O2-C3-O4-C5 -50°; C3-O4-C5-O6 180°; O6-C7-N8-H26 -55°; O6-C7-C9-N10 -155° | 6.65
5: C1-O2-C3-O4 -70°; O2-C3-O4-C5 -40°; C3-O4-C5-O6 97°; O6-C7-N8-H26 74°; O6-C7-C9-N10 -171° | 8.13